## Geometry and vibrations, computed (isolated molecules, Å, at the energy minimum)

### CCC[C@@H](C)[P@@](CC(=O)OC)c1ccc2[nH]cnc2c1, C15H21N2O2P

41
CCC[C@@H](C)[P@@](CC(=O)OC)c1ccc2[nH]cnc2c1 C15H21N2O2P
C -2.447 -0.348 -0.478
C -5.933 -0.466 -0.698
C 3.715 1.636 -2.407
C -4.423 0.954 0.054
H -1.009 -0.392 2.602
C 1.942 0.173 -2.013
H 1.956 -1.858 -0.148
H 0.663 0.036 2.956
C -3.672 1.996 0.586
H 4.401 -1.469 -0.083
H -4.129 2.888 0.992
P 0.157 0.632 0.112
H 0.140 -1.646 3.076
C -2.295 1.838 0.568
H -0.080 0.740 -2.271
O 2.687 -0.755 -2.212
H -6.513 1.385 0.165
H 3.875 2.708 -2.412
O 2.330 1.456 -2.099
N -4.809 -1.079 -0.940
C 0.396 -0.960 1.042
C 1.812 -1.522 0.881
H 3.946 1.208 -3.379
H -2.004 -1.248 -0.884
H -1.666 2.625 0.964
C -1.672 0.684 0.047
H -6.911 -0.854 -0.930
H 4.335 1.157 -1.652
H 1.891 -2.414 1.510
C 2.950 -0.570 1.238
C -3.833 -0.207 -0.476
H 4.428 -2.120 1.556
H 5.122 -0.533 1.231
H 2.877 -0.273 2.287
H 2.861 0.353 0.657
N -5.777 0.759 -0.103
C 4.306 -1.207 0.971
H -0.302 -1.692 0.623
C 0.494 0.065 -1.635
C 0.025 -0.723 2.505
H 0.168 -0.960 -1.804

Harmonic vibrations (cm^-1): 17, 26, 37, 45, 61, 79, 99, 108, 122, 154, 162, 171, 184, 204, 220, 239, 242, 260, 293, 301, 322, 348, 373, 405, 428, 430, 443, 447, 553, 589, 596, 618, 654, 674, 703, 715, 747, 777, 802, 809, 818, 837, 860, 878, 886, 897, 910, 926, 936, 946, 964, 1008, 1033, 1051, 1062, 1081, 1090, 1101, 1141, 1149, 1154, 1182, 1185, 1206, 1210, 1224, 1243, 1267, 1282, 1288, 1304, 1311, 1315, 1338, 1353, 1369, 1405, 1414, 1416, 1421, 1447, 1471, 1478, 1493, 1496, 1496, 1502, 1504, 1506, 1508, 1511, 1520, 1536, 1623, 1663, 1781, 3009, 3022, 3026, 3028, 3031, 3059, 3061, 3062, 3082, 3101, 3105, 3109, 3113, 3130, 3142, 3178, 3179, 3186, 3199, 3251, 3680
Zero-point energy: 9.312 eV
Entropy at 298.15 K (vibrations below 60 cm^-1 counted as 60): 628.8 J/(mol K)
Rotational constants (GHz): 0.610, 0.158, 0.145

### c1ncc(O[C@@H]2CC[C@@H]3CC[C@@H]3C2)nn1, C11H15N3O

30
c1ncc(O[C@@H]2CC[C@@H]3CC[C@@H]3C2)nn1 C11H15N3O
C -0.411 0.405 1.216
H 1.521 -5.018 2.309
C 1.045 -4.131 1.919
N 1.305 -3.009 2.556
C 0.931 0.979 0.786
C -0.302 -3.177 0.404
C 0.965 0.608 -1.876
C -1.567 1.303 0.815
H 1.782 2.229 -0.726
H -0.692 1.326 -3.255
H -0.405 0.230 2.291
H 0.408 -0.312 -1.705
H 1.714 0.234 0.933
H -0.953 -3.212 -0.461
H -2.502 0.866 1.167
H 1.933 0.365 -2.308
H -2.470 2.116 -0.971
C -1.601 1.519 -0.693
N 0.737 -1.873 2.109
C -0.329 2.192 -1.200
C 0.099 1.672 -2.592
N 0.252 -4.281 0.835
C 0.952 1.526 -0.631
H -1.724 0.547 -1.176
H -1.437 2.257 1.332
C -0.054 -1.951 1.061
H 0.719 2.396 -3.118
O -0.666 -0.873 0.570
H 1.147 1.793 1.484
H -0.398 3.273 -1.073

Harmonic vibrations (cm^-1): 38, 55, 85, 133, 173, 201, 232, 294, 332, 335, 374, 400, 456, 483, 519, 549, 625, 630, 667, 725, 754, 772, 806, 817, 867, 887, 892, 920, 939, 947, 951, 969, 979, 994, 1032, 1040, 1068, 1078, 1090, 1114, 1133, 1147, 1182, 1192, 1212, 1234, 1240, 1257, 1263, 1270, 1288, 1310, 1335, 1343, 1353, 1381, 1384, 1396, 1398, 1411, 1417, 1462, 1475, 1486, 1488, 1500, 1512, 1562, 1622, 3028, 3036, 3046, 3048, 3056, 3064, 3073, 3088, 3089, 3094, 3095, 3112, 3132, 3181, 3219
Zero-point energy: 6.933 eV
Entropy at 298.15 K (vibrations below 60 cm^-1 counted as 60): 456.3 J/(mol K)
Rotational constants (GHz): 1.385, 0.359, 0.344